## Conformers (computed, isolated molecules, atoms numbered as in the SMILES, hydrogens last, machine-learned potential, ±0.4 kJ/mol)

### O=C1C[C@@H](Cc2ccccc2)CCN1Br

| conformer | shape | energy above the lowest (kJ/mol) |
| --- | --- | --- |
| 1 | C3-C4-C5-C6 -175°; C4-C5-C6-C7 74° | 0.0 |
| 2 | C3-C4-C5-C6 63°; C4-C5-C6-C7 89° | 2.9 |
| 3 | C3-C4-C5-C6 -60°; C4-C5-C6-C7 96° | 12.4 |

### C(#C[C@@H]1CCCCCSC1)C1CCCC1

| conformer | shape | energy above the lowest (kJ/mol) |
| --- | --- | --- |
| 1 | differs in other angles | 0.0 |
| 2 | differs in other angles | 5.5 |
| 3 | differs in other angles | 8.8 |
| 4 | differs in other angles | 11.8 |
| 5 | differs in other angles | 15.5 |